## Electron affinities of radicals (calculated, isolated molecules, 298.15 K, ±2 kJ/mol)

radical	anion	electron affinity (kJ/mol)
C[N]C1CSCCC1O	C[N-]C1CSCCC1O	147
CNC1CSCCC1[O]	CNC1CSCCC1[O-]	236